## Reaction enthalpies from bond strengths, computed (gas phase, 298.15 K, bond dissociation enthalpies in kJ/mol, ±2 kJ/mol)

COCC1CCC1C1CCC1 + ammonia, N -> NCC1CCC1C1CCC1 + methanol, CO
Broken: C-O in COCC1CCC1C1CCC1 355, N-H in ammonia, N 449
Formed: C-N in NCC1CCC1C1CCC1 354, O-H in methanol, CO 438
ΔH = 804 - 792 = 12 kJ/mol

CSCC(=O)OCO + methane, C -> COCO + CSCC=O
Broken: O-C in CSCC(=O)OCO 412, C-H in methane, C 438
Formed: O-C in COCO 346, C-H in CSCC=O 377
ΔH = 850 - 723 = 127 kJ/mol

C#CC(C)CC(C)C + hydrogen peroxide, OO -> C#CC(C)O + CC(C)CO
Broken: C-C in C#CC(C)CC(C)C 325, O-O in hydrogen peroxide, OO 210
Formed: C-O in C#CC(C)O 345, C-O in CC(C)CO 395
ΔH = 535 - 740 = -205 kJ/mol